**Calculated reaction enthalpies from bond strengths (gas phase, 298.15 K, bond dissociation enthalpies in kJ/mol, ±2 kJ/mol)**

CC(=O)CC(N)COC(C)=O + CCl -> CCOC(C)=O + CC(=O)CC(N)Cl: ΔH -20.6 kJ/mol
  broken: C-C in CC(=O)CC(N)COC(C)=O 348.4, C-Cl in CCl 349.7
  formed: C-C in CCOC(C)=O 377.3, C-Cl in CC(=O)CC(N)Cl 341.4